Computed bond lengths and angles (gas phase, atoms numbered as in the SMILES, hydrogens last):

CS(=O)(=O)[C@@H](Cc1ccc(Cl)cc1)C(=O)O

bond      length (Å)
C1-S2     1.764
S2=O3     1.433
S2=O4     1.432
S2-C5     1.801
C5-C6     1.530
C6-C7     1.506
C7:C8     1.394
C8:C9     1.391
C9:C10    1.387
C10-Cl11  1.731
C10:C12   1.389
C12:C13   1.389
C5-C14    1.511
C14=O15   1.205
C14-O16   1.334
C13:C7    1.395
C1-H17    1.088
C1-H18    1.086
C1-H19    1.086
C5-H20    1.091
C6-H21    1.090
C6-H22    1.090
C8-H23    1.082
C9-H24    1.080
C12-H25   1.080
C13-H26   1.083
O16-H27   0.966

angle      value (degrees)
C1-S2-O3   108.4
C1-S2-O4   108.3
C1-S2-C5   105.3
O3-S2-O4   120.5
O3-S2-C5   106.3
O4-S2-C5   107.0
S2-C5-C6   112.5
S2-C5-C14  109.5
C6-C5-C14  111.8
C5-C6-C7   110.7
C6-C7-C8   120.7
C6-C7-C13  120.4
C8-C7-C13  118.8
C7-C8-C9   120.9

O=C(Oc1cccnn1)[C@@H]1C[C@@H]2CCNC[C@@H]21

bond     length (Å)
O1=C2    1.199
C2-O3    1.371
O3-C4    1.378
C4:C5    1.394
C5:C6    1.373
C6:C7    1.397
C7:N8    1.326
N8:N9    1.336
C2-C10   1.492
C10-C11  1.537
C11-C12  1.547
C12-C13  1.518
C13-C14  1.527
C14-N15  1.458
N15-C16  1.457
C16-C17  1.533
N9:C4    1.316
C17-C10  1.558
C17-C12  1.552
C5-H18   1.078
C6-H19   1.080
C7-H20   1.080
C10-H21  1.090
C11-H22  1.089
C11-H23  1.087
C12-H24  1.091
C13-H25  1.093
C13-H26  1.094
C14-H27  1.093
C14-H28  1.090
N15-H29  1.013
C16-H30  1.094
C16-H31  1.089
C17-H32  1.089

angle       value (degrees)
O1-C2-O3    123.4
O1-C2-C10   127.2
O3-C2-C10   109.4
C2-O3-C4    117.6
O3-C4-C5    121.5
O3-C4-N9    113.3
C5-C4-N9    125.1
C4-C5-C6    115.6
C5-C6-C7    117.5
C6-C7-N8    123.6
C7-N8-N9    119.1
N8-N9-C4    119.1
C2-C10-C11  118.6
C2-C10-C17  116.7

O=C(Oc1cccnn1)[C@@H]1C[C@H]2CCNC[C@@H]21

bond     length (Å)
O1=C2    1.199
C2-O3    1.370
O3-C4    1.377
C4:C5    1.396
C5:C6    1.373
C6:C7    1.396
C7:N8    1.326
N8:N9    1.336
C2-C10   1.497
C10-C11  1.555
C11-C12  1.545
C12-C13  1.509
C13-C14  1.537
C14-N15  1.468
N15-C16  1.469
C16-C17  1.507
N9:C4    1.316
C17-C10  1.556
C17-C12  1.524
C5-H18   1.078
C6-H19   1.080
C7-H20   1.081
C10-H21  1.088
C11-H22  1.089
C11-H23  1.086
C12-H24  1.096
C13-H25  1.091
C13-H26  1.092
C14-H27  1.101
C14-H28  1.089
N15-H29  1.010
C16-H30  1.090
C16-H31  1.102
C17-H32  1.092

angle       value (degrees)
O1-C2-O3    123.4
O1-C2-C10   127.7
O3-C2-C10   108.9
C2-O3-C4    118.6
O3-C4-C5    121.7
O3-C4-N9    113.2
C5-C4-N9    125.0
C4-C5-C6    115.7
C5-C6-C7    117.5
C6-C7-N8    123.6
C7-N8-N9    119.1
N8-N9-C4    119.2
C2-C10-C11  113.5
C2-C10-C17  112.3

CC(=O)N[C@@H]1CC[C@H](C(F)(F)F)C1=O

bond     length (Å)
C1-C2    1.507
C2=O3    1.219
C2-N4    1.362
N4-C5    1.432
C5-C6    1.526
C6-C7    1.535
C7-C8    1.540
C8-C9    1.511
C9-F10   1.339
C9-F11   1.329
C9-F12   1.342
C8-C13   1.535
C13=O14  1.203
C13-C5   1.515
C1-H15   1.087
C1-H16   1.088
C1-H17   1.087
N4-H18   1.007
C5-H19   1.099
C6-H20   1.085
C6-H21   1.091
C7-H22   1.087
C7-H23   1.089
C8-H24   1.089

angle      value (degrees)
C1-C2-O3   122.6
C1-C2-N4   115.9
O3-C2-N4   121.5
C2-N4-C5   120.0
N4-C5-C6   118.1
N4-C5-C13  110.5
C6-C5-C13  102.5
C5-C6-C7   102.5
C6-C7-C8   105.3
C7-C8-C9   112.5
C7-C8-C13  104.2
C9-C8-C13  111.1
C8-C9-F10  110.8
C8-C9-F11  112.4

N/C=C/c1ccncc1

bond    length (Å)
N1-C2   1.382
C2=C3   1.343
C3-C4   1.458
C4:C5   1.400
C5:C6   1.385
C6:N7   1.338
N7:C8   1.335
C8:C9   1.388
C9:C4   1.397
N1-H10  1.006
N1-H11  1.004
C2-H12  1.082
C3-H13  1.085
C5-H14  1.081
C6-H15  1.083
C8-H16  1.083
C9-H17  1.082

angle     value (degrees)
N1-C2-C3  125.3
C2-C3-C4  124.7
C3-C4-C5  124.1
C3-C4-C9  119.9
C5-C4-C9  116.1
C4-C5-C6  119.6
C5-C6-N7  124.4
C6-N7-C8  115.9
N7-C8-C9  124.1
C8-C9-C4  119.9

N/C=C\c1ccncc1

bond    length (Å)
N1-C2   1.383
C2=C3   1.346
C3-C4   1.460
C4:C5   1.399
C5:C6   1.390
C6:N7   1.334
N7:C8   1.338
C8:C9   1.385
C9:C4   1.399
N1-H10  1.007
N1-H11  1.005
C2-H12  1.081
C3-H13  1.081
C5-H14  1.080
C6-H15  1.083
C8-H16  1.082
C9-H17  1.082

angle     value (degrees)
N1-C2-C3  127.7
C2-C3-C4  126.9
C3-C4-C5  124.0
C3-C4-C9  119.9
C5-C4-C9  116.2
C4-C5-C6  119.5
C5-C6-N7  124.3
C6-N7-C8  116.1
N7-C8-C9  124.0
C8-C9-C4  119.9